# Bonds broken and formed (computed, gas phase, 298.15 K, bond dissociation enthalpies in kJ/mol, ±1.9 kJ/mol)

O=C=CC=CCCO + ClCl (chlorine) → O=C=CC=CC(Cl)CO + Cl (hydrogen chloride)
Broken: C-H in O=C=CC=CCCO 353.9, Cl-Cl in ClCl (chlorine) 242.0
Formed: C-Cl in O=C=CC=CC(Cl)CO 294.6, H-Cl in Cl (hydrogen chloride) 431.1
ΔH = 595.9 - 725.7 = -129.8 kJ/mol

OC(Cl)CCCl + N (ammonia) → NC(O)Cl + CCCl (chloroethane)
Broken: C-C in OC(Cl)CCCl 368.9, N-H in N (ammonia) 448.6
Formed: C-N in NC(O)Cl 377.0, C-H in CCCl (chloroethane) 424.7
ΔH = 817.5 - 801.7 = 15.8 kJ/mol

CCSC + O (water) → CCO (ethanol) + CS (methanethiol)
Broken: C-S in CCSC 302.1, O-H in O (water) 496.4
Formed: C-O in CCO (ethanol) 392.7, S-H in CS (methanethiol) 360.3
ΔH = 798.5 - 753.0 = 45.5 kJ/mol

NCc1nc(O)cs1 + Cl (hydrogen chloride) → NCl + Cc1nc(O)cs1
Broken: N-C in NCc1nc(O)cs1 292.6, Cl-H in Cl (hydrogen chloride) 431.1
Formed: N-Cl in NCl 256.4, C-H in Cc1nc(O)cs1 362.4
ΔH = 723.7 - 618.8 = 104.9 kJ/mol